Conformers (computed, gas phase, atoms numbered as in the SMILES, hydrogens last, machine-learned potential, ±0.1 kcal/mol)

CC(=O)N[C@@H]1CC[C@H]2COO[C@@]2(CO)C[C@@H]1O

conformer  shape                                                                                                                                                                    relative energy (kcal/mol)
1          C1-C2-N4-C5 -172°; C2-N4-C5-C6 67°; O11-C12-C13-O14 50°; C12-C13-O14-H32 -53°; C15-C16-O17-H36 -172°; hydrogen bond O17-H···O3 1.76 Å                                    0.00
2          C1-C2-N4-C5 177°; C2-N4-C5-C6 -79°; O11-C12-C13-O14 77°; C12-C13-O14-H32 -144°; C15-C16-O17-H36 37°; hydrogen bond O17-H···O14 1.98 Å                                    0.08
3          C1-C2-N4-C5 -171°; C2-N4-C5-C6 67°; O11-C12-C13-O14 -74°; C12-C13-O14-H32 59°; C15-C16-O17-H36 -171°; hydrogen bond O14-H···O10 2.08 Å; hydrogen bond O17-H···O3 1.75 Å  0.82
4          C1-C2-N4-C5 173°; C2-N4-C5-C6 -145°; O11-C12-C13-O14 54°; C12-C13-O14-H32 -54°; C15-C16-O17-H36 -148°; hydrogen bond O17-H···O3 1.96 Å                                   1.67
5          C1-C2-N4-C5 172°; C2-N4-C5-C6 -150°; O11-C12-C13-O14 75°; C12-C13-O14-H32 79°; C15-C16-O17-H36 172°; hydrogen bond O14-H···O17 2.06 Å                                    2.27

CC(=O)N[C@@H]1CC[C@@H]2CS[C@@](Cl)([C@@H](Cl)CO)C[C@@]21NN

conformer  shape                                                                                                                                                                                                                                      relative energy (kcal/mol)
1          C1-C2-N4-C5 180°; C2-N4-C5-C6 -152°; S10-C11-C13-Cl14 -178°; C11-C13-C15-O16 105°; C13-C15-O16-H36 79°; C7 on C8 axial; Cl12 on C11 equatorial; C13 on C11 axial; N19 on C18 axial; C5 on C18 equatorial; hydrogen bond N20-H···O3 2.10 Å  0.00
2          C1-C2-N4-C5 -179°; C2-N4-C5-C6 -154°; S10-C11-C13-Cl14 171°; C11-C13-C15-O16 54°; C13-C15-O16-H36 63°                                                                                                                                      1.87
3          C1-C2-N4-C5 -174°; C2-N4-C5-C6 -145°; S10-C11-C13-Cl14 -179°; C11-C13-C15-O16 172°; C13-C15-O16-H36 62°; hydrogen bond N20-H···O3 2.11 Å                                                                                                   4.53
4          C1-C2-N4-C5 180°; C2-N4-C5-C6 -150°; S10-C11-C13-Cl14 -58°; C11-C13-C15-O16 76°; C13-C15-O16-H36 80°; hydrogen bond N20-H···O3 2.24 Å                                                                                                      5.46
5          C1-C2-N4-C5 180°; C2-N4-C5-C6 40°; S10-C11-C13-Cl14 175°; C11-C13-C15-O16 161°; C13-C15-O16-H36 166°; C7 on C8 axial; Cl12 on C11 equatorial; C13 on C11 axial; N19 on C18 axial; C5 on C18 equatorial                                     8.46

CC(=O)N[C@@H]1CC[C@@H]2CS[C@@](Cl)([C@@H](Cl)CO)C[C@]21NN

conformer  shape                                                                                                                                                                                                                                         relative energy (kcal/mol)
1          C1-C2-N4-C5 180°; C2-N4-C5-C6 -87°; S10-C11-C13-Cl14 174°; C11-C13-C15-O16 71°; C13-C15-O16-H36 -76°; C7 on C8 equatorial; Cl12 on C11 axial; C13 on C11 equatorial; N19 on C18 axial; C5 on C18 equatorial                                   0.00
2          C1-C2-N4-C5 -179°; C2-N4-C5-C6 -85°; S10-C11-C13-Cl14 49°; C11-C13-C15-O16 50°; C13-C15-O16-H36 56°; C7 on C8 equatorial; Cl12 on C11 axial; C13 on C11 equatorial; N19 on C18 axial; C5 on C18 equatorial                                    2.90
3          C1-C2-N4-C5 -180°; C2-N4-C5-C6 47°; S10-C11-C13-Cl14 176°; C11-C13-C15-O16 171°; C13-C15-O16-H36 63°; C7 on C8 equatorial; Cl12 on C11 axial; C13 on C11 equatorial; N19 on C18 axial; C5 on C18 equatorial; hydrogen bond N20-H···O3 2.13 Å  4.26
4          C1-C2-N4-C5 176°; C2-N4-C5-C6 -156°; S10-C11-C13-Cl14 59°; C11-C13-C15-O16 172°; C13-C15-O16-H36 63°; C7 on C8 equatorial; Cl12 on C11 axial; C13 on C11 equatorial; N19 on C18 axial; C5 on C18 equatorial                                   5.95
5          C1-C2-N4-C5 174°; C2-N4-C5-C6 -143°; S10-C11-C13-Cl14 -177°; C11-C13-C15-O16 -66°; C13-C15-O16-H36 -50°; C7 on C8 equatorial; Cl12 on C11 axial; C13 on C11 equatorial; N19 on C18 axial; C5 on C18 equatorial                                6.44

CC(=O)N[C@@H]1CC[C@@H]2Cc3cn[nH]c3[C@H]2CC1

conformer  shape                                 relative energy (kcal/mol)
1          C1-C2-N4-C5 178°; C2-N4-C5-C6 -74°    0.00
2          C1-C2-N4-C5 -177°; C2-N4-C5-C6 -161°  0.07
3          C1-C2-N4-C5 177°; C2-N4-C5-C6 -161°   0.76
4          C1-C2-N4-C5 -178°; C2-N4-C5-C6 -78°   1.34
5          C1-C2-N4-C5 -179°; C2-N4-C5-C6 58°    1.89